## Proton affinities, computed (isolated molecules, 298.15 K, ±0.02 eV)

### NN1CCC(Cl)CC1

| ion formed | atom | proton affinity (eV) |
| --- | --- | --- |
| N[NH+]1CCC(Cl)CC1 | N | 9.660 |
| [NH3+]N1CCC(Cl)CC1 | N | 9.310 |

### N#Cc1cncc(Cc2ccccc2)c1

| ion formed | atom | proton affinity (eV) |
| --- | --- | --- |
| N#Cc1c[nH+]cc(Cc2ccccc2)c1 | N | 9.367 |
| [NH+]#Cc1cncc(Cc2ccccc2)c1 | N | 8.382 |

### CC(N)(C#N)c1ccco1

| ion formed | atom | proton affinity (eV) |
| --- | --- | --- |
| CC([NH3+])(C#N)c1ccco1 | N | 9.031 |
| CC(N)(C#[NH+])c1ccco1 | N | 8.418 |

### C=CCC(O)C(C)=O

| ion formed | atom | proton affinity (eV) |
| --- | --- | --- |
| C=CCC(O)C(C)=[OH+] | O | 8.781 |
| C=CCC([OH2+])C(C)=O | O | 8.562 |

### O=C1CC(F)CN1O

| ion formed | atom | proton affinity (eV) |
| --- | --- | --- |
| ON1CC(F)CC1=[OH+] | O | 8.914 |

### FCc1cc(-c2cccs2)no1

| ion formed | atom | proton affinity (eV) |
| --- | --- | --- |
| FCc1cc(-c2cccs2)[nH+]o1 | N | 9.143 |

### CCc1cocc1S

| ion formed | atom | proton affinity (eV) |
| --- | --- | --- |
| CCc1cocc1[SH2+] | S | 8.204 |

### C=CCOC(=O)NCC(C)(C)C

| ion formed | atom | proton affinity (eV) |
| --- | --- | --- |
| C=CCOC(=[OH+])NCC(C)(C)C | O | 9.247 |
| C=CC[OH+]C(=O)NCC(C)(C)C | O | 8.134 |

### OOCCCc1ccccc1

| ion formed | atom | proton affinity (eV) |
| --- | --- | --- |
| O[OH+]CCCc1ccccc1 | O | 8.394 |
| [OH2+]OCCCc1ccccc1 | O | 8.248 |

### O=C(OCCl)c1cccc(Cc2ccccc2)c1

| ion formed | atom | proton affinity (eV) |
| --- | --- | --- |
| [OH+]=C(OCCl)c1cccc(Cc2ccccc2)c1 | O | 8.756 |

### N#Cc1cnc([N+](=O)[O-])cn1

| ion formed | atom | proton affinity (eV) |
| --- | --- | --- |
| N#Cc1c[nH+]c([N+](=O)[O-])cn1 | N | 8.018 |
| N#Cc1cnc([N+](=O)[O-])c[nH+]1 | N | 7.981 |
| [NH+]#Cc1cnc([N+](=O)[O-])cn1 | N | 7.641 |